Computed enthalpies of isomers (gas phase, 298.15 K)

**C8H9FO2 (±0.009 eV)**

isomer,relative enthalpy (eV)
C#CCCOC(=O)/C=C\CF,0.036
C#CCCOC(=O)/C=C/CF,0.000

**C5H8BN3O3 (±0.02 eV)**

isomer,relative enthalpy (eV)
ONCOB(O)c1ccnnc1,3.836
N[C@@H]1C[C@@H](B(O)O)c2nnoc21,2.836
CC(=O)n1ncnc1CB(O)O,0.365
CC(=O)Nc1cnc(B(O)O)[nH]1,0.000

**C11H15N3O3 (±0.012 eV)**

isomer,relative enthalpy (eV)
CNCOc1ccccc1CC(=O)N/C=N/O,0.079
CNCOc1ccccc1CC(=O)N/C=N\O,0.000

**C11H19F2NO2 (±0.011 eV)**

isomer,relative enthalpy (eV)
CO[C@@H]1[C@@H]2CC[C@@H](C(F)F)[C@H]2[C@H]1N(C)CO,1.151
CO[C@@H]1[C@H]2CC[C@@H](C(F)F)[C@@H]2[C@H]1N(C)CO,0.760
CO[C@@H]1[C@@H]2CC[C@H](C(F)F)[C@@H]2[C@@H]1N(C)CO,0.375
CO[C@@H]1[C@@H]2CC[C@@H](C(F)F)[C@@H]2[C@H]1N(C)CO,0.000